Electron affinities of radicals, calculated (gas phase, 298.15 K, ±0.02 eV)

radical: anion; electron affinity (eV)
- [NH]c1ccc(O)cc1: [NH-]c1ccc(O)cc1; 1.364
- Nc1ccc([O])cc1: Nc1ccc([O-])cc1; 1.783
- [NH]c1ccc(OC(F)(F)F)cc1: [NH-]c1ccc(OC(F)(F)F)cc1; 1.873